Distorted molecules, calculated positions (nm) and forces (kJ/mol/nm, ±9). Atoms in the order of the SMILES, hydrogens last

CC(=O)N/C=C\[C@@H]1C[C@@H]1c1ccc([N+](=O)[O-])cc1

Energy above the relaxed shape: 655.6 kJ/mol

{"atoms": ["C", "C", "O", "N", "C", "C", "C", "C", "C", "C", "C", "C", "C", "N", "O", "O", "C", "C", "H", "H", "H", "H", "H", "H", "H", "H", "H", "H", "H", "H", "H", "H"],
 "positions": [[0.114, 0.2991, 0.0501], [0.1969, 0.1894, 0.087], [0.3082, 0.183, 0.0654], [0.1223, 0.0965, 0.1457], [0.1684, -0.0328, 0.1626], [0.104, -0.1558, 0.2089], [-0.0434, -0.151, 0.238], [-0.1367, -0.2516, 0.1851], [-0.1444, -0.1229, 0.1117], [-0.1104, -0.0667, -0.0109], [-0.1661, 0.05, -0.0706], [-0.1407, 0.0802, -0.1814], [-0.0493, 0.0201, -0.2658], [-0.0068, 0.0608, -0.3948], [-0.0691, 0.1695, -0.4271], [0.076, -0.0017, -0.4622], [0.0108, -0.0821, -0.2158], [-0.0236, -0.1452, -0.0843], [0.0568, 0.2847, -0.0471], [0.0246, 0.3049, 0.1206], [0.1674, 0.4063, 0.0523], [0.0155, 0.0961, 0.1533], [0.2784, -0.0258, 0.1491], [0.1782, -0.2322, 0.2229], [-0.072, -0.1221, 0.3315], [-0.2139, -0.2901, 0.2458], [-0.0854, -0.3278, 0.1214], [-0.2467, -0.0618, 0.1563], [-0.2578, 0.0965, 0.0035], [-0.1862, 0.1671, -0.2326], [0.0927, -0.1639, -0.2719], [0.0385, -0.2409, -0.0446]],
 "forces": [[-3077.0, 5052.0, -573.0], [-5115.0, 1329.0, 134.0], [7532.0, -904.0, -1103.0], [-4464.0, -4573.0, 1870.0], [773.0, -2893.0, 1702.0], [1125.0, 5202.0, -1610.0], [1103.0, -913.0, -2660.0], [2230.0, -1975.0, -2921.0], [-4879.0, 2982.0, 6529.0], [1707.0, -2511.0, -1698.0], [-5816.0, -3705.0, 16102.0], [1020.0, 7516.0, -14438.0], [783.0, -159.0, -417.0], [-1599.0, 3003.0, -1591.0], [1908.0, -2191.0, -465.0], [-1304.0, 1099.0, 940.0], [4646.0, -9378.0, 2059.0], [2037.0, 1066.0, -1942.0], [1213.0, 92.0, 720.0], [1171.0, 245.0, -547.0], [-1049.0, -2531.0, -258.0], [2193.0, 897.0, -365.0], [-705.0, -832.0, 27.0], [-464.0, -635.0, 94.0], [-626.0, 1508.0, 2092.0], [-913.0, -14.0, 275.0], [-557.0, 231.0, 795.0], [2720.0, -1400.0, -972.0], [2620.0, -814.0, -2310.0], [-71.0, -382.0, 585.0], [-2298.0, 3110.0, 1005.0], [-1842.0, 2480.0, -1056.0]]}

C=C(/C=C/c1ccc(C)cc1)c1ccccc1

Energy above the relaxed shape: 66.3 kJ/mol

{"atoms": ["C", "C", "C", "C", "C", "C", "C", "C", "C", "C", "C", "C", "C", "C", "C", "C", "C", "H", "H", "H", "H", "H", "H", "H", "H", "H", "H", "H", "H", "H", "H", "H", "H"],
 "positions": [[0.2848, 0.1714, 0.1832], [0.1805, 0.1504, 0.1009], [0.1126, 0.0212, 0.1007], [0.0168, -0.0164, 0.0141], [-0.0513, -0.1459, 0.0115], [-0.1605, -0.1627, -0.0743], [-0.2297, -0.2829, -0.0801], [-0.1919, -0.3912, -0.001], [-0.2667, -0.5213, -0.0082], [-0.0825, -0.375, 0.0841], [-0.0131, -0.2549, 0.0904], [0.135, 0.2586, 0.01], [0.2252, 0.3194, -0.0775], [0.193, 0.4288, -0.1686], [0.0529, 0.4678, -0.1571], [-0.0378, 0.4079, -0.0702], [0.0029, 0.3038, 0.0123], [0.3357, 0.2666, 0.1859], [0.3197, 0.0932, 0.2494], [0.146, -0.048, 0.1772], [-0.0153, 0.0545, -0.0613], [-0.1915, -0.0799, -0.1368], [-0.314, -0.2927, -0.1473], [-0.2239, -0.5949, 0.0595], [-0.3714, -0.5076, 0.0186], [-0.2637, -0.5623, -0.1091], [-0.0507, -0.4578, 0.1459], [0.0719, -0.2467, 0.1566], [0.3274, 0.2841, -0.0807], [0.2555, 0.4691, -0.228], [0.0211, 0.5487, -0.2214], [-0.1402, 0.4425, -0.0666], [-0.0677, 0.2579, 0.0803]],
 "forces": [[23.0, -11.0, 26.0], [37.0, 38.0, -24.0], [-51.0, -23.0, -32.0], [33.0, 4.0, 40.0], [25.0, -2.0, 5.0], [-12.0, -10.0, 5.0], [4.0, 17.0, -20.0], [14.0, -7.0, 28.0], [-10.0, 5.0, 19.0], [3.0, 34.0, -23.0], [-28.0, 7.0, -18.0], [-15.0, 307.0, -299.0], [583.0, 1574.0, -1675.0], [-7177.0, -4620.0, 6801.0], [2190.0, 225.0, -947.0], [421.0, -71.0, -82.0], [-50.0, -19.0, 41.0], [-2.0, -6.0, -3.0], [-5.0, 12.0, -16.0], [3.0, 2.0, 6.0], [-3.0, 4.0, -15.0], [-1.0, 4.0, -5.0], [-1.0, -3.0, -1.0], [4.0, -1.0, 2.0], [4.0, -1.0, -4.0], [-4.0, -12.0, -17.0], [2.0, -22.0, 11.0], [7.0, -1.0, 12.0], [34.0, -179.0, 153.0], [4150.0, 2676.0, -3947.0], [-235.0, 53.0, 23.0], [56.0, 28.0, -41.0], [4.0, 1.0, -1.0]]}

COCC[SiH2]CF

Energy above the relaxed shape: 415.4 kJ/mol

{"atoms": ["C", "O", "C", "C", "Si", "C", "F", "H", "H", "H", "H", "H", "H", "H", "H", "H", "H", "H"],
 "positions": [[0.2137, 0.1009, 0.099], [0.0931, 0.0938, 0.0393], [-0.025, 0.0558, 0.1175], [-0.1509, 0.0496, 0.0312], [-0.1188, -0.0129, -0.1615], [-0.0146, -0.175, -0.1386], [-0.0745, -0.2734, -0.0356], [0.2059, 0.1367, 0.1972], [0.2826, 0.1451, 0.0379], [0.2246, 0.001, 0.1224], [0.0029, -0.0436, 0.1349], [-0.0272, 0.1151, 0.2201], [-0.194, 0.1735, 0.0236], [-0.2384, -0.0177, 0.0712], [-0.2478, -0.0525, -0.2007], [-0.0701, 0.0823, -0.2184], [-0.0155, -0.2267, -0.2165], [0.0756, -0.1413, -0.1106]],
 "forces": [[-1605.0, -1546.0, 2066.0], [-4317.0, 2174.0, -2689.0], [1356.0, 677.0, 732.0], [-1692.0, 2766.0, -1261.0], [-2992.0, -6360.0, 7969.0], [-4336.0, 2517.0, 5869.0], [1157.0, 2353.0, -1655.0], [166.0, 1722.0, 1322.0], [1697.0, 941.0, -1261.0], [2174.0, -2532.0, 290.0], [-143.0, -1780.0, 1257.0], [-199.0, -914.0, -2097.0], [861.0, -3557.0, 60.0], [1839.0, 1368.0, -315.0], [-1269.0, -217.0, -814.0], [3730.0, 6353.0, -4542.0], [314.0, -4322.0, -6343.0], [3258.0, 356.0, 1411.0]]}

C=C(C)/C=C/[C@@H]1C[C@H]1C#N

Energy above the relaxed shape: 1138.5 kJ/mol

{"atoms": ["C", "C", "C", "C", "C", "C", "C", "C", "C", "N", "H", "H", "H", "H", "H", "H", "H", "H", "H", "H", "H"],
 "positions": [[-0.1817, 0.135, 0.2212], [-0.0788, 0.1298, 0.1659], [0.0759, 0.1828, 0.2245], [-0.0707, 0.0545, 0.0139], [0.0348, 0.016, -0.0343], [0.0435, -0.0259, -0.1681], [-0.0653, -0.1481, -0.1933], [0.0762, -0.1857, -0.151], [0.1485, -0.2353, -0.2514], [0.2211, -0.2956, -0.3583], [-0.1904, 0.1899, 0.3375], [-0.2636, 0.1018, 0.2077], [0.1553, 0.1051, 0.2314], [0.1144, 0.2479, 0.1186], [0.0652, 0.2166, 0.3186], [-0.1572, 0.0042, 0.0128], [0.1397, 0.0637, -0.0067], [0.0856, -0.0005, -0.2426], [-0.146, -0.1554, -0.1007], [-0.1152, -0.1522, -0.2697], [0.1019, -0.2286, -0.0469]],
 "forces": [[-2182.0, 6397.0, 12559.0], [15437.0, -1661.0, -8141.0], [-1070.0, -1555.0, -7427.0], [-4348.0, 4296.0, 9441.0], [9639.0, 2952.0, -3027.0], [-7170.0, -10326.0, 7785.0], [3688.0, 2769.0, 11825.0], [-2266.0, 1044.0, 2295.0], [8681.0, -7071.0, -11987.0], [-6050.0, 5164.0, 8934.0], [562.0, -1358.0, -2985.0], [-9952.0, -4099.0, -2721.0], [-986.0, -86.0, -357.0], [-951.0, -994.0, 3721.0], [-450.0, 2280.0, 2674.0], [-3398.0, -1089.0, -1467.0], [-2106.0, -897.0, 234.0], [5353.0, 4276.0, -8938.0], [2262.0, 183.0, -2270.0], [-3895.0, -1162.0, -8531.0], [-798.0, 938.0, -1620.0]]}